Bonds broken and formed (calculated, isolated molecules, 298.15 K, bond dissociation enthalpies in kJ/mol, from a machine-learned potential, ±2 kJ/mol)

N#Cn1nnnc1Br + C (methane) → Cc1nnnn1C#N + Br (hydrogen bromide): ΔH -65 kJ/mol
  broken: C-Br in N#Cn1nnnc1Br 360, C-H in C (methane) 438
  formed: C-C in Cc1nnnn1C#N 498, Br-H in Br (hydrogen bromide) 365